Calculated enthalpies of isomers (isolated molecules, 298.15 K, machine-learned potential, ±0.4 kcal/mol):

**C7H14O2S**

isomer,relative enthalpy (kcal/mol)
CSCC[C@H](C)OC(C)=O,0.0
CS(=O)(=O)C1CCCCC1 (methylsulfonylcyclohexane),7.5
CC(=O)CCCC[S@](C)=O,24.5
CCO[C@H]1CCO[C@H](S)C1,24.8
C=CCC(C)(C)S(C)(=O)=O,25.2
CCO[C@H]1C[C@@H](CCO)S1,32.8

**C14H25O2P**

isomer,relative enthalpy (kcal/mol)
CP(C)[C@H]1[C@@H]2CCC[C@H]2C[C@H]2OCCC[C@]21O,0.0
CP(C)[C@H]1[C@H]2CCC[C@H]2C[C@@H]2OCCC[C@]21O,1.9
CP(C)[C@H]1[C@H]2CCC[C@@H]2C[C@@H]2OCCC[C@]21O,2.5
CP(C)[C@H]1[C@H]2CCC[C@@H]2C[C@H]2OCCC[C@]21O,11.0